Calculated positions (Å), a relaxed molecule. Atoms in no particular order

Positions:
C1 -0.790 -1.178 -1.384
F2 2.661 2.135 2.862
H3 -0.383 -1.426 -3.483
H4 -0.638 -2.243 -1.193
H5 -2.656 -1.525 -2.424
C6 1.401 1.752 3.122
C7 0.154 1.676 0.956
C8 -2.278 -0.919 -1.602
C9 -0.005 -0.836 -2.649
C10 0.946 -0.388 1.912
C11 0.806 0.992 1.976
F12 0.710 2.864 3.397
H13 -2.465 0.128 -1.844
O14 1.370 -1.149 -2.544
F15 1.443 1.021 4.241
H16 1.738 -0.635 -1.821
H17 -0.149 0.222 -2.896
H18 0.535 -2.157 0.777
H19 0.047 2.750 1.010
C20 0.426 -1.082 0.825
H21 -0.873 1.516 -0.908
H22 -2.848 -1.161 -0.707
C23 -0.241 -0.417 -0.203
C24 -0.363 0.974 -0.123
H25 1.452 -0.918 2.706

Bonds of each atom but hydrogen, with their lengths:
C1: H4 1.093, C8 1.526, C9 1.528, C23 1.508
F2: C6 1.342
C6: F2 1.342, C11 1.498, F12 1.338, F15 1.337
C7: C11 1.390, H19 1.081, C24 1.387
C8: C1 1.526, H5 1.089, H13 1.091, H22 1.088
C9: C1 1.528, H3 1.089, O14 1.414, H17 1.096
C10: C11 1.389, C20 1.391, H25 1.080
C11: C6 1.498, C7 1.390, C10 1.389
F12: C6 1.338
O14: C9 1.414, H16 0.960
F15: C6 1.337
C20: C10 1.391, H18 1.082, C23 1.394
C23: C1 1.508, C20 1.394, C24 1.399
C24: C7 1.387, H21 1.082, C23 1.399

Aromatic bonds: C7:C11, C7:C24, C10:C11, C10:C20, C20:C23, C23:C24

SMILES: C[C@@H](CO)c1ccc(C(F)(F)F)cc1

Atoms in the order of the SMILES: C8, C1, C9, O14, C23, C20, C10, C11, C6, F12, F2, F15, C7, C24